**Reaction enthalpies from bond strengths, computed (gas phase, 298.15 K, bond dissociation enthalpies in kcal/mol, ±0.6 kcal/mol)**

C#CC(N)C(=O)OCBr + methane, C -> methylamine, CN + C#CCC(=O)OCBr; broken N-C in C#CC(N)C(=O)OCBr 71.7, C-H in methane, C 104.7; formed N-C in methylamine, CN 84.2, C-H in C#CCC(=O)OCBr 87.2; ΔH 176.4 - 171.4 = 5.0 kcal/mol

CC(C)C(C)(C)CC(F)(F)F + chloromethane, CCl -> CC(C)(C)C(C)(C)CC(F)(F)F + hydrogen chloride, Cl; broken C-H in CC(C)C(C)(C)CC(F)(F)F 95.7, C-Cl in chloromethane, CCl 83.6; formed C-C in CC(C)(C)C(C)(C)CC(F)(F)F 83.2, H-Cl in hydrogen chloride, Cl 103.0; ΔH 179.3 - 186.2 = -6.9 kcal/mol

CS(=O)(=O)C1CCN(C#N)C1 + hydrogen peroxide, OO -> N#CN1CCC(O)C1 + CS(=O)(=O)O; broken C-S in CS(=O)(=O)C1CCN(C#N)C1 68.6, O-O in hydrogen peroxide, OO 50.1; formed C-O in N#CN1CCC(O)C1 94.1, S-O in CS(=O)(=O)O 90.4; ΔH 118.7 - 184.5 = -65.8 kcal/mol